## Calculated isomers of C4H5FO (isolated molecules, 298.15 K, ±0.007 eV)

isomer: relative enthalpy (eV)
CC(=O)/C=C\F: 0.032
CC(=O)/C=C/F: 0.000